Calculated electron affinities of radicals (gas phase, 298.15 K, ±0.5 kcal/mol)

radical,anion,electron affinity (kcal/mol)
COC(=O)C1CCCC[C]1S(=O)(=O)c1ccccc1C,COC(=O)C1CCCC[C-]1S(=O)(=O)c1ccccc1C,50.2
COC(=O)[C]1CCCCC1S(=O)(=O)c1ccccc1C,COC(=O)[C-]1CCCCC1S(=O)(=O)c1ccccc1C,50.2
CSC1CCCC([O])N1,CSC1CCCC([O-])N1,54.8
[CH2]C(=O)OC(=O)CCCl,[CH2-]C(=O)OC(=O)CCCl,59.2
CC(C)C[C](C=O)C(=O)O,CC(C)C[C-](C=O)C(=O)O,73.9
O=C([N]Br)NCCl,O=C([N-]Br)NCCl,74.3
CC(C)CC(C=O)C([O])=O,CC(C)CC(C=O)C(=O)[O-],91.7